**Conformers of N#CC[C@@H](O)CC(=O)Cc1cccs1 (calculated, isolated molecules, atoms numbered as in the SMILES, hydrogens last, from a machine-learned potential, ±0.4 kJ/mol)**

conformer,shape,energy above the lowest (kJ/mol)
1,C2-C3-C4-O5 175°; C3-C4-O5-H18 165°; C3-C4-C6-C7 174°; C4-C6-C7-O8 61°; C6-C7-C9-C10 62°; hydrogen bond O5-H···O8 2.05 Å,0.00
2,C2-C3-C4-O5 179°; C3-C4-O5-H18 -179°; C3-C4-C6-C7 -180°; C4-C6-C7-O8 15°; C6-C7-C9-C10 75°; hydrogen bond O5-H···O8 2.03 Å,0.15
3,C2-C3-C4-O5 -68°; C3-C4-O5-H18 -178°; C3-C4-C6-C7 179°; C4-C6-C7-O8 11°; C6-C7-C9-C10 73°; hydrogen bond O5-H···O8 2.05 Å,2.79
4,C2-C3-C4-O5 -68°; C3-C4-O5-H18 -179°; C3-C4-C6-C7 178°; C4-C6-C7-O8 15°; C6-C7-C9-C10 76°; hydrogen bond O5-H···O8 2.04 Å,2.81
5,C2-C3-C4-O5 179°; C3-C4-O5-H18 -176°; C3-C4-C6-C7 180°; C4-C6-C7-O8 11°; C6-C7-C9-C10 -170°; hydrogen bond O5-H···O8 2.06 Å,4.38